Enthalpies of isomers of C8H10F2O, computed (isolated molecules, 298.15 K, ±0.9 kJ/mol)

isomer: relative enthalpy (kJ/mol)
O=C[C@@H]1CCC=C[C@H]1C(F)F: 0
O=C[C@@H]1CCC=C[C@@H]1C(F)F: 5